Conformers (computed, gas phase, atoms numbered as in the SMILES, hydrogens last, ±0.004 eV)

CC#C/C=N\CN(C)C

conformer: shape, relative energy (eV)
1: C4-N5-C6-N7 180°; N5-C6-N7-C8 -63°, 0.000
2: C4-N5-C6-N7 179°; N5-C6-N7-C8 62°, 0.001
3: C4-N5-C6-N7 -167°; N5-C6-N7-C8 -64°, 0.053

C[Si](C)(C)N1CCC[C@H](/N=N/c2cnnnc2)C1

1: C1-Si2-N5-C6 78°; C8-C9-N10-N11 116°; N10-N11-C12-C13 18°; Si2 on N5 equatorial; N10 on C9 equatorial, 0.000
2: C1-Si2-N5-C6 -173°; C8-C9-N10-N11 113°; N10-N11-C12-C13 -22°; Si2 on N5 equatorial; N10 on C9 equatorial, 0.002
3: C1-Si2-N5-C6 80°; C8-C9-N10-N11 120°; N10-N11-C12-C13 27°; Si2 on N5 equatorial; N10 on C9 equatorial, 0.002
4: C1-Si2-N5-C6 -65°; C8-C9-N10-N11 118°; N10-N11-C12-C13 -166°; Si2 on N5 axial; N10 on C9 equatorial, 0.003
5: C1-Si2-N5-C6 64°; C8-C9-N10-N11 -11°; N10-N11-C12-C13 156°; Si2 on N5 equatorial; N10 on C9 equatorial, 0.050

CO[C@]1(C)CCCCN(CCCC2CCCCCC2)C1

1: C1-O2-C3-C4 49°; C8-N9-C10-C11 164°; N9-C10-C11-C12 180°; C10-C11-C12-C13 61°; C11-C12-C13-C14 53°, 0.000
2: C1-O2-C3-C4 48°; C8-N9-C10-C11 -62°; N9-C10-C11-C12 -178°; C10-C11-C12-C13 -70°; C11-C12-C13-C14 164°, 0.037
3: C1-O2-C3-C4 -63°; C8-N9-C10-C11 -53°; N9-C10-C11-C12 -64°; C10-C11-C12-C13 -65°; C11-C12-C13-C14 163°, 0.081
4: C1-O2-C3-C4 70°; C8-N9-C10-C11 157°; N9-C10-C11-C12 -180°; C10-C11-C12-C13 -180°; C11-C12-C13-C14 -73°, 0.088
5: C1-O2-C3-C4 49°; C8-N9-C10-C11 76°; N9-C10-C11-C12 175°; C10-C11-C12-C13 62°; C11-C12-C13-C14 144°, 0.097

CC#CCC(O)(C#N)C#N

1: C3-C4-C5-O6 -56°; C4-C5-O6-H16 48°, 0.000
2: C3-C4-C5-O6 180°; C4-C5-O6-H16 -179°, 0.019
3: C3-C4-C5-O6 -64°; C4-C5-O6-H16 178°, 0.062
4: C3-C4-C5-O6 -179°; C4-C5-O6-H16 -72°, 0.100
5: C3-C4-C5-O6 -58°; C4-C5-O6-H16 -52°, 0.129

NS(=O)(=O)[C@H]1CC[C@H]2[C@H](CCO)CNCCC[C@H]21

1: H19-N1-S2-O3 -127°; N1-S2-C5-C6 -67°; C8-C9-C10-C11 -45°; C9-C10-C11-O12 -63°; C10-C11-O12-H32 53°; hydrogen bond O12-H···N14 1.91 Å, 0.000
2: H19-N1-S2-O3 -11°; N1-S2-C5-C6 166°; C8-C9-C10-C11 157°; C9-C10-C11-O12 -57°; C10-C11-O12-H32 -36°; hydrogen bond O12-H···O4 2.19 Å, 0.033
3: H19-N1-S2-O3 -7°; N1-S2-C5-C6 73°; C8-C9-C10-C11 -60°; C9-C10-C11-O12 177°; C10-C11-O12-H32 60°, 0.043
4: H19-N1-S2-O3 -135°; N1-S2-C5-C6 73°; C8-C9-C10-C11 -52°; C9-C10-C11-O12 -61°; C10-C11-O12-H32 -61°, 0.051
5: H19-N1-S2-O3 -7°; N1-S2-C5-C6 73°; C8-C9-C10-C11 -61°; C9-C10-C11-O12 -177°; C10-C11-O12-H32 -58°, 0.052

NS(=O)(=O)[C@H]1CC[C@H]2[C@@H](CCO)CNCCC[C@H]21

1: H19-N1-S2-O3 1°; N1-S2-C5-C6 69°; C8-C9-C10-C11 -179°; C9-C10-C11-O12 56°; C10-C11-O12-H32 178°, 0.000
2: H19-N1-S2-O3 -1°; N1-S2-C5-C6 69°; C8-C9-C10-C11 -78°; C9-C10-C11-O12 174°; C10-C11-O12-H32 61°, 0.008
3: H19-N1-S2-O3 10°; N1-S2-C5-C6 -51°; C8-C9-C10-C11 -78°; C9-C10-C11-O12 175°; C10-C11-O12-H32 -180°, 0.040
4: H19-N1-S2-O3 127°; N1-S2-C5-C6 -174°; C8-C9-C10-C11 -179°; C9-C10-C11-O12 54°; C10-C11-O12-H32 64°, 0.050
5: H19-N1-S2-O3 124°; N1-S2-C5-C6 73°; C8-C9-C10-C11 -160°; C9-C10-C11-O12 61°; C10-C11-O12-H32 66°, 0.070